Geometry and vibrations (calculated, isolated molecules, Å, at the energy minimum):

C#C[C@H]1SCc2ncnnc2[C@H]1S(=O)(=O)N[C@]12CCC[C@@H]1NCC2, C15H19N5O2S2:

43
C15H19N5O2S2
H -2.52 -2.18 -0.89
H -1.29 -0.18 -1.05
N 2.98 1.42 0.12
O -0.30 -1.37 2.07
C 3.18 0.24 -0.70
H -2.45 3.92 2.64
C -1.93 0.81 0.73
H 3.83 1.95 0.27
H 4.91 -1.04 -0.36
C 3.83 -1.04 -0.22
C -1.60 -0.45 -0.03
H 2.45 2.95 -1.29
H -3.88 -2.91 3.05
C 3.12 -2.12 -1.10
H 3.81 -2.57 -1.81
H 1.33 2.74 0.06
N -1.08 2.66 1.81
H 1.09 -2.04 -1.96
C 1.19 1.17 -1.49
S -4.17 -0.48 -0.95
H 0.11 1.30 -1.37
C 1.97 2.21 -0.63
H 2.73 -2.91 -0.48
O -0.17 -2.56 -0.11
C -2.80 -1.41 -0.18
H -5.20 1.34 0.16
H 1.42 1.29 -2.54
C 1.73 -0.17 -0.99
H -4.91 -0.01 1.27
C -3.24 1.27 0.97
H 3.61 0.50 -1.68
C -2.33 3.01 2.06
C -4.48 0.58 0.47
N -3.43 2.38 1.66
C -3.22 -2.02 1.07
H 3.63 -1.20 0.83
N -0.89 1.53 1.13
C -3.59 -2.48 2.12
S -0.17 -1.35 0.65
H 2.28 -1.06 -2.83
N 1.17 -0.52 0.33
C 1.96 -1.40 -1.85
H 1.33 0.20 1.03

Vibrational wavenumbers, cm⁻¹: 25, 32, 46, 60, 87, 107, 108, 130, 136, 155, 162, 190, 195, 236, 248, 271, 274, 282, 316, 330, 338, 377, 402, 415, 422, 475, 477, 512, 527, 562, 564, 577, 606, 615, 629, 648, 656, 668, 692, 730, 747, 750, 764, 786, 802, 806, 825, 836, 858, 864, 897, 906, 921, 930, 958, 964, 975, 994, 1006, 1027, 1051, 1057, 1065, 1100, 1102, 1150, 1161, 1173, 1176, 1178, 1185, 1191, 1195, 1210, 1224, 1239, 1243, 1254, 1259, 1271, 1274, 1282, 1306, 1321, 1323, 1328, 1338, 1348, 1377, 1382, 1391, 1416, 1429, 1447, 1450, 1456, 1488, 1491, 1501, 1518, 1527, 1562, 1577, 2177, 2926, 3023, 3057, 3060, 3064, 3070, 3071, 3079, 3102, 3104, 3116, 3129, 3133, 3138, 3156, 3209, 3460, 3514, 3558
Zero-point energy: 9.303 eV
Entropy at 298.15 K (vibrations below 60 cm^-1 counted as 60): 625.3 J/(mol K)
Rotational constants (GHz): 0.373, 0.177, 0.146

C#C[C@H]1SCc2ncnnc2[C@H]1S(=O)(=O)N[C@@]12CCC[C@H]1NCC2, C15H19N5O2S2:

43
C15H19N5O2S2
C -1.52 -1.39 -1.04
H 1.33 0.43 -0.83
N -2.57 -2.57 0.64
C -0.07 -3.01 -0.01
C -0.41 -1.59 -2.05
H 4.49 2.84 0.94
C -3.00 -1.24 -1.35
C 1.41 2.55 -1.01
C 0.99 1.29 -0.24
C -3.66 -1.84 -0.08
H -4.48 -2.51 -0.35
N 1.01 0.29 1.95
H 1.09 2.44 -2.04
H 1.48 -1.78 -0.94
H 2.81 0.79 4.59
H -4.06 -1.06 0.57
C 1.58 1.19 1.14
H 1.07 -3.20 -1.88
N 3.13 1.80 2.82
H 3.10 3.92 0.94
O -1.33 1.88 0.85
C 0.65 -2.41 -1.25
O -1.19 1.44 -1.60
H -0.02 -0.66 -2.45
H -0.79 -2.17 -2.89
H -3.25 -1.83 -2.24
H -1.29 -0.68 0.95
C 2.69 1.94 1.57
C 3.43 2.91 0.71
C 0.44 4.79 0.05
H -2.90 -3.44 1.03
C -1.53 -2.75 -0.35
H -3.30 -0.21 -1.53
C 2.48 0.91 3.57
N 1.47 0.14 3.19
N -1.12 -0.42 -0.01
S 3.23 2.60 -1.05
H -1.82 -3.47 -1.13
H 0.03 5.68 0.48
C 0.87 3.78 -0.45
H 0.15 -4.06 0.13
H 0.21 -2.47 0.90
S -0.82 1.13 -0.25

Vibrational wavenumbers, cm⁻¹: 21, 32, 39, 41, 74, 95, 106, 127, 133, 155, 159, 164, 189, 226, 237, 258, 275, 280, 304, 326, 340, 371, 396, 407, 421, 446, 471, 476, 512, 527, 557, 566, 602, 611, 618, 634, 656, 667, 693, 729, 747, 756, 763, 786, 803, 810, 822, 836, 862, 870, 897, 905, 924, 925, 960, 965, 974, 993, 1006, 1025, 1053, 1057, 1066, 1098, 1111, 1148, 1158, 1171, 1177, 1178, 1182, 1186, 1191, 1213, 1223, 1242, 1242, 1247, 1255, 1273, 1274, 1282, 1312, 1321, 1322, 1334, 1335, 1345, 1374, 1379, 1382, 1418, 1427, 1437, 1447, 1457, 1494, 1501, 1509, 1522, 1530, 1560, 1577, 2177, 2936, 3041, 3056, 3060, 3063, 3066, 3072, 3073, 3093, 3100, 3101, 3121, 3128, 3128, 3142, 3208, 3461, 3560, 3562
Zero-point energy: 9.282 eV
Entropy at 298.15 K (vibrations below 60 cm^-1 counted as 60): 633.1 J/(mol K)
Rotational constants (GHz): 0.375, 0.167, 0.149

C#C[C@H]1SCc2ncnnc2[C@H]1S(=O)(=O)N[C@@]12CCC[C@@H]1NCC2, C15H19N5O2S2:

43
C15H19N5O2S2
S -3.29 0.94 -2.52
C -1.57 -3.69 -1.93
N -2.37 -2.90 -2.65
C 1.51 -0.29 2.67
H 1.17 -0.95 0.28
H -2.78 -0.61 -4.27
H 0.00 -1.75 3.31
N -0.47 -1.99 -0.90
C 3.32 1.15 2.72
C -0.40 0.99 -4.82
C -0.91 0.33 -1.36
C -0.16 1.27 1.91
H -1.40 2.29 -2.06
H -1.83 0.23 2.88
H 2.02 -1.16 2.23
H 2.84 -0.18 4.24
H -4.12 -1.16 -3.26
H 2.86 2.01 0.75
H 3.90 1.88 3.29
O 0.96 2.09 -1.07
N -0.65 -3.30 -1.06
C -3.13 -0.70 -3.24
C -2.20 -1.59 -2.48
C -1.20 -1.13 -1.61
O 1.54 -0.07 -2.18
H 4.01 0.47 2.21
H -0.06 1.95 2.75
N 2.37 0.44 3.59
S 0.87 0.66 -1.16
C -0.89 0.02 2.36
H 1.98 2.73 2.10
C 2.38 1.80 1.70
H -1.13 -0.62 1.50
C 0.14 -0.67 3.26
N 1.32 0.05 0.27
H -0.63 1.83 1.10
C -0.88 1.14 -3.73
H -1.68 -4.76 -2.06
C -1.50 1.27 -2.42
H 0.09 -0.27 4.27
H 0.07 0.88 -5.77
C 1.25 0.77 1.55
H -1.36 0.61 -0.40

Vibrational wavenumbers, cm⁻¹: 25, 31, 42, 48, 67, 87, 109, 126, 142, 152, 164, 193, 216, 238, 250, 265, 272, 284, 318, 339, 349, 381, 406, 412, 419, 439, 476, 482, 513, 532, 540, 564, 585, 609, 625, 630, 656, 667, 670, 730, 746, 756, 771, 785, 804, 813, 834, 856, 881, 890, 896, 920, 923, 946, 952, 965, 975, 977, 1008, 1041, 1053, 1058, 1062, 1101, 1112, 1131, 1150, 1152, 1172, 1178, 1188, 1196, 1199, 1214, 1217, 1235, 1242, 1249, 1266, 1270, 1274, 1310, 1321, 1326, 1329, 1337, 1342, 1355, 1368, 1381, 1391, 1403, 1438, 1447, 1457, 1465, 1490, 1492, 1499, 1513, 1524, 1562, 1578, 2176, 2963, 2974, 3038, 3057, 3058, 3060, 3080, 3088, 3098, 3103, 3104, 3111, 3117, 3129, 3151, 3211, 3460, 3535, 3537
Zero-point energy: 9.292 eV
Entropy at 298.15 K (vibrations below 60 cm^-1 counted as 60): 629.8 J/(mol K)
Rotational constants (GHz): 0.383, 0.160, 0.142

C#C[C@H]1c2[nH]nnc2NC[C@H]1OC, C8H10N4O:

23
C8H10N4O
H 1.38 -0.88 2.19
O 1.05 -1.88 -0.07
N -1.31 3.47 0.38
H -3.26 -2.06 -0.95
C -0.24 0.12 -0.72
H 2.37 -1.64 -1.64
C 0.89 -0.51 0.15
C -1.42 -0.74 -0.81
C 0.62 -0.33 1.64
N -1.27 2.49 -0.52
H 1.81 0.03 -0.10
C -0.13 1.84 1.16
H -0.36 -0.77 1.87
N -0.60 3.08 1.42
C -2.40 -1.44 -0.89
H 0.54 1.28 2.97
H 0.69 -1.99 -2.11
C 1.47 -2.20 -1.38
C -0.55 1.43 -0.08
H 1.69 -3.26 -1.39
H 0.15 0.27 -1.73
H -1.79 2.59 -1.38
N 0.69 1.09 1.99

Vibrational wavenumbers, cm⁻¹: 58, 94, 103, 132, 188, 208, 243, 275, 325, 356, 366, 389, 456, 486, 535, 560, 626, 654, 658, 670, 697, 732, 771, 824, 880, 965, 1016, 1031, 1063, 1087, 1098, 1139, 1169, 1185, 1191, 1228, 1235, 1256, 1284, 1316, 1327, 1338, 1374, 1391, 1412, 1468, 1482, 1503, 1511, 1518, 1571, 1667, 2174, 2988, 3004, 3005, 3037, 3069, 3125, 3147, 3461, 3586, 3669
Zero-point energy: 4.983 eV
Entropy at 298.15 K (vibrations below 60 cm^-1 counted as 60): 439.7 J/(mol K)
Rotational constants (GHz): 1.434, 0.640, 0.517

C#C[C@H]1c2c(cc(OC)c(OCC)c2F)[C@]1(O)CCO, C15H17FO4:

37
C15H17FO4
H -2.83 3.97 3.09
F -1.54 -0.02 2.53
O 1.89 -4.53 -2.21
H 0.92 3.04 -2.35
H 0.71 0.78 -2.16
C 1.28 -2.49 1.83
C 0.25 0.62 -1.20
C 2.18 -2.67 2.61
C -1.12 3.38 1.94
H -0.09 -4.88 -2.33
H 2.48 -3.92 -1.76
C -1.10 1.39 0.70
H -0.39 3.80 1.25
H -1.58 5.21 2.95
C 0.20 -2.83 -1.73
C -2.10 4.42 2.42
H 2.95 -2.84 3.32
H -0.88 -2.74 -1.61
C -0.17 3.12 -2.35
H -0.46 4.13 -2.59
H 0.51 -4.69 -0.68
O -0.71 2.85 -1.07
O -1.87 2.36 1.27
C 0.60 -4.30 -1.70
C -0.49 1.62 -0.56
C 0.27 -2.25 0.82
H -0.59 2.92 2.78
C -0.23 -0.82 0.71
O 2.26 -2.17 -0.77
H 2.68 -1.89 0.05
H -2.63 4.85 1.57
C -0.97 0.16 1.34
C 0.34 -0.58 -0.52
H 0.46 -2.42 -2.71
H -0.58 2.43 -3.09
H -0.51 -3.02 0.85
C 0.87 -2.00 -0.65

Vibrational wavenumbers, cm⁻¹: 35, 38, 49, 54, 72, 80, 96, 103, 124, 164, 191, 196, 203, 231, 241, 245, 265, 297, 305, 318, 330, 352, 364, 379, 392, 439, 463, 468, 534, 556, 560, 568, 614, 646, 664, 677, 701, 721, 734, 789, 824, 842, 850, 871, 881, 920, 948, 971, 1005, 1054, 1086, 1096, 1107, 1114, 1146, 1151, 1164, 1182, 1183, 1185, 1206, 1221, 1237, 1272, 1283, 1307, 1312, 1345, 1351, 1370, 1396, 1401, 1421, 1431, 1456, 1471, 1478, 1492, 1507, 1509, 1510, 1513, 1518, 1520, 1527, 1649, 1656, 2167, 2989, 3025, 3026, 3041, 3051, 3073, 3076, 3091, 3095, 3096, 3132, 3140, 3162, 3225, 3458, 3765, 3794
Zero-point energy: 8.034 eV
Entropy at 298.15 K (vibrations below 60 cm^-1 counted as 60): 618.7 J/(mol K)
Rotational constants (GHz): 0.595, 0.198, 0.164

C#C[C@H]1c2c(noc2C=O)C[C@H](C[C@H]2CCC[C@H]2SC)C[C@H]1O, C18H23NO3S:

46
C18H23NO3S
C 0.62 -2.11 -1.54
H -2.18 0.01 -3.25
H 2.82 -0.21 -1.83
C -0.66 -4.36 -1.34
H -1.90 2.64 4.06
O 1.20 -3.64 -0.04
H -0.60 3.58 3.32
C 0.69 0.56 0.78
C 0.03 1.76 1.44
C -1.22 2.35 0.75
S -1.52 0.04 3.06
N 2.07 -2.56 0.13
H 0.28 -1.53 2.55
O -1.52 -4.20 -2.19
H 1.98 1.71 -0.47
H -1.20 -0.25 -1.18
C 1.57 -1.00 -4.71
H -1.76 1.57 0.23
C -1.28 2.75 3.17
H 1.04 1.19 -2.66
C -0.07 -1.34 -2.63
H -0.89 -2.12 3.75
H 0.38 1.37 3.58
C 1.72 -1.67 -0.76
H 1.45 0.18 1.47
H 2.21 -0.86 -5.54
C -2.09 2.95 1.88
H -0.95 3.10 0.02
C 0.82 -1.15 -3.78
H -0.06 -0.23 0.69
C 0.44 1.04 -1.75
C -0.32 -1.26 3.42
C -0.62 -0.00 -2.08
C -0.45 1.50 2.88
C 1.38 0.80 -0.57
H -0.93 -1.94 -2.95
H 0.34 -0.94 4.23
C 2.38 -0.34 -0.84
H -2.32 4.00 1.71
H 3.18 -0.31 -0.10
H 0.78 2.56 1.53
H -0.11 1.97 -1.59
O -1.46 0.61 -3.04
H -3.03 2.41 1.95
C 0.34 -3.34 -1.04
H -0.59 -5.28 -0.75

Vibrational wavenumbers, cm⁻¹: 19, 26, 46, 67, 73, 84, 93, 109, 116, 118, 132, 152, 170, 175, 193, 220, 244, 255, 269, 290, 298, 305, 330, 339, 376, 390, 411, 426, 460, 466, 502, 519, 592, 613, 636, 644, 653, 655, 656, 693, 724, 745, 762, 799, 819, 829, 844, 848, 862, 891, 914, 922, 944, 963, 972, 979, 982, 994, 1004, 1008, 1025, 1052, 1056, 1079, 1086, 1096, 1122, 1131, 1144, 1154, 1194, 1201, 1214, 1220, 1242, 1250, 1256, 1269, 1274, 1287, 1297, 1309, 1318, 1325, 1333, 1340, 1345, 1361, 1364, 1369, 1383, 1395, 1397, 1409, 1417, 1453, 1473, 1479, 1480, 1487, 1493, 1495, 1501, 1504, 1518, 1524, 1669, 1748, 2174, 2988, 2988, 3010, 3016, 3020, 3042, 3044, 3049, 3054, 3056, 3062, 3062, 3067, 3068, 3098, 3107, 3112, 3119, 3122, 3133, 3144, 3461, 3831
Zero-point energy: 10.414 eV
Entropy at 298.15 K (vibrations below 60 cm^-1 counted as 60): 658.7 J/(mol K)
Rotational constants (GHz): 0.351, 0.175, 0.149